**Calculated bonds broken and formed (gas phase, 298.15 K, bond dissociation enthalpies in kJ/mol, ±2 kJ/mol)**

C=Cn1nnnc1C + O -> C=C(O)n1nnnc1C + [H][H]; broken C-H in C=Cn1nnnc1C 467.1, O-H in O 496.4; formed C-O in C=C(O)n1nnnc1C 467.2, H-H in [H][H] 435.4; ΔH 963.5 - 902.6 = 60.9 kJ/mol

CC(=O)C1CC(F)C1 + ClCl -> FC1CC(Cl)C1 + CC(=O)Cl; broken C-C in CC(=O)C1CC(F)C1 354.2, Cl-Cl in ClCl 242.0; formed C-Cl in FC1CC(Cl)C1 359.6, C-Cl in CC(=O)Cl 352.4; ΔH 596.2 - 712.0 = -115.8 kJ/mol